Tautomeric equilibria (computed, isolated molecules, 298.15 K, from a machine-learned potential, ±3 kJ/mol)

| tautomer A | tautomer B | ΔH (A to B) (kJ/mol) | ΔG (A to B) (kJ/mol) |
| --- | --- | --- | --- |
| CS(=O)(=O)CC(=O)C(=O)CCC(=O)O | CS(=O)(=O)C=C(O)C(O)=CC=C(O)O | 112.3 | 116.7 |
| CS(=O)(=O)CC(=O)C(=O)CCC(=O)O | CS(=O)(=O)CC(=O)C(O)=CC=C(O)O | 71.7 | 76.1 |
| CS(=O)(=O)CC(=O)C(=O)CCC(=O)O | CS(=O)(=O)CC(=O)C(O)=CCC(=O)O | 13.0 | 12.4 |
| CS(=O)(=O)CC(=O)C(=O)CCC(=O)O | CS(=O)(=O)C=C(O)C(O)=CCC(=O)O | 36.8 | 40.0 |
| CCC(C)OC(=O)CNC(C)=O | C=C(O)NC=C(O)OC(C)CC | 208.8 | 213.2 |
| CCC(C)OC(=O)CNC(C)=O | CCC(C)OC(=O)CN=C(C)O | 55.5 | 62.5 |
| CCC(C)OC(=O)CNC(C)=O | CCC(C)OC(O)=CNC(C)=O | 90.1 | 95.8 |
| CCC(C)OC(=O)CNC(C)=O | C=C(O)NCC(=O)OC(C)CC | 106.9 | 110.6 |
| CC(=O)Oc1ccc2ccc(O)nc2c1 | C=C(O)Oc1ccc2ccc(O)nc2c1 | 102.2 | 104.2 |
| CC(=O)Oc1ccc2ccc(O)nc2c1 | CC(=O)Oc1ccc2c(c1)=NC(=O)CC=2 | 147.7 | 144.0 |
| CC(=O)Oc1ccc2ccc(O)nc2c1 | CC(=O)Oc1ccc2ccc(=O)[nH]c2c1 | -10.4 | -11.4 |
| CC(=O)Oc1ccc2ccc(O)nc2c1 | C=C(O)Oc1ccc2c(c1)=NC(=O)CC=2 | 247.1 | 244.7 |
| NC(C(=O)OCBr)c1ccccc1 | NC(=C(O)OCBr)c1ccccc1 | 73.7 | 75.5 |
| NC(C(=O)OCBr)c1ccccc1 | N=C(c1ccccc1)C(O)OCBr | 52.1 | 54.2 |
| O=CC1CC2SCCC2(S(=O)(=O)c2nccc3ncncc23)CO1 | O=S(=O)(c1nccc2ncncc12)C12CCSC1CC(=CO)OC2 | 17.1 | 18.8 |
| CC(=O)c1cc2ccc(-c3ccccc3)cc2o1 | C=C(O)c1cc2ccc(-c3ccccc3)cc2o1 | 46.2 | 48.4 |